Calculated conformers (isolated molecules, atoms numbered as in the SMILES, hydrogens last, ±0.1 kcal/mol):

**CC(=O)C[C@@H](O)/C=C\C#N**

{"conformer": "1", "shape": "C1-C2-C4-C5 165°; C2-C4-C5-O6 63°; C4-C5-O6-H17 -61°; C4-C5-C7-C8 76°; hydrogen bond O6-H···O3 2.04 Å", "delta_e_kcal_per_mol": 0.00}
{"conformer": "2", "shape": "C1-C2-C4-C5 -169°; C2-C4-C5-O6 -62°; C4-C5-O6-H17 59°; C4-C5-C7-C8 16°; hydrogen bond O6-H···O3 2.03 Å", "delta_e_kcal_per_mol": 0.73}
{"conformer": "3", "shape": "C1-C2-C4-C5 -169°; C2-C4-C5-O6 -63°; C4-C5-O6-H17 58°; C4-C5-C7-C8 77°; hydrogen bond O6-H···O3 2.07 Å", "delta_e_kcal_per_mol": 0.75}

**CC(=O)C[C@@H](O)/C=C/C(C)C**

{"conformer": "1", "shape": "C1-C2-C4-C5 170°; C2-C4-C5-O6 61°; C4-C5-O6-H18 -61°; C4-C5-C7-C8 109°; C7-C8-C9-C10 116°; hydrogen bond O6-H···O3 2.06 Å", "delta_e_kcal_per_mol": 0.00}
{"conformer": "2", "shape": "C1-C2-C4-C5 173°; C2-C4-C5-O6 61°; C4-C5-O6-H18 -62°; C4-C5-C7-C8 110°; C7-C8-C9-C10 121°; hydrogen bond O6-H···O3 2.07 Å", "delta_e_kcal_per_mol": 0.23}
{"conformer": "3", "shape": "C1-C2-C4-C5 -151°; C2-C4-C5-O6 -62°; C4-C5-O6-H18 52°; C4-C5-C7-C8 -125°; C7-C8-C9-C10 122°; hydrogen bond O6-H···O3 1.98 Å", "delta_e_kcal_per_mol": 0.99}
{"conformer": "4", "shape": "C1-C2-C4-C5 -158°; C2-C4-C5-O6 -61°; C4-C5-O6-H18 58°; C4-C5-C7-C8 10°; C7-C8-C9-C10 117°; hydrogen bond O6-H···O3 2.02 Å", "delta_e_kcal_per_mol": 1.00}
{"conformer": "5", "shape": "C1-C2-C4-C5 155°; C2-C4-C5-O6 168°; C4-C5-O6-H18 174°; C4-C5-C7-C8 114°; C7-C8-C9-C10 -122°", "delta_e_kcal_per_mol": 1.56}

**CC(=O)C[C@@H](O)/C=C\C(C)C**

{"conformer": "1", "shape": "C1-C2-C4-C5 175°; C2-C4-C5-O6 61°; C4-C5-O6-H18 -63°; C4-C5-C7-C8 89°; C7-C8-C9-C10 124°; hydrogen bond O6-H···O3 2.09 Å", "delta_e_kcal_per_mol": 0.00}
{"conformer": "2", "shape": "C1-C2-C4-C5 161°; C2-C4-C5-O6 167°; C4-C5-O6-H18 173°; C4-C5-C7-C8 116°; C7-C8-C9-C10 -120°", "delta_e_kcal_per_mol": 0.80}
{"conformer": "3", "shape": "C1-C2-C4-C5 125°; C2-C4-C5-O6 173°; C4-C5-O6-H18 176°; C4-C5-C7-C8 108°; C7-C8-C9-C10 120°", "delta_e_kcal_per_mol": 1.14}

**CC(=O)C[C@@H](O)/C=C/C(F)F**

{"conformer": "1", "shape": "C1-C2-C4-C5 174°; C2-C4-C5-O6 62°; C4-C5-O6-H18 -64°; C4-C5-C7-C8 -122°; C7-C8-C9-F10 123°; hydrogen bond O6-H···O3 2.08 Å", "delta_e_kcal_per_mol": 0.00}
{"conformer": "2", "shape": "C1-C2-C4-C5 176°; C2-C4-C5-O6 60°; C4-C5-O6-H18 -64°; C4-C5-C7-C8 11°; C7-C8-C9-F10 122°; hydrogen bond O6-H···O3 2.07 Å", "delta_e_kcal_per_mol": 0.83}
{"conformer": "3", "shape": "C1-C2-C4-C5 175°; C2-C4-C5-O6 61°; C4-C5-O6-H18 -63°; C4-C5-C7-C8 110°; C7-C8-C9-F10 127°; hydrogen bond O6-H···O3 2.07 Å", "delta_e_kcal_per_mol": 1.05}
{"conformer": "4", "shape": "C1-C2-C4-C5 -160°; C2-C4-C5-O6 -61°; C4-C5-O6-H18 57°; C4-C5-C7-C8 16°; C7-C8-C9-F10 -120°; hydrogen bond O6-H···O3 2.00 Å", "delta_e_kcal_per_mol": 1.44}
{"conformer": "5", "shape": "C1-C2-C4-C5 -168°; C2-C4-C5-O6 -60°; C4-C5-O6-H18 59°; C4-C5-C7-C8 113°; C7-C8-C9-F10 -125°; hydrogen bond O6-H···O3 2.05 Å", "delta_e_kcal_per_mol": 2.37}

**CC(=O)C[C@@H](O)/C=C\C(F)F**

{"conformer": "1", "shape": "C1-C2-C4-C5 168°; C2-C4-C5-O6 62°; C4-C5-O6-H18 -60°; C4-C5-C7-C8 94°; C7-C8-C9-F10 172°; hydrogen bond O6-H···O3 2.04 Å", "delta_e_kcal_per_mol": 0.00}
{"conformer": "2", "shape": "C1-C2-C4-C5 175°; C2-C4-C5-O6 61°; C4-C5-O6-H18 -61°; C4-C5-C7-C8 -94°; C7-C8-C9-F10 -171°; hydrogen bond O6-H···O3 2.05 Å", "delta_e_kcal_per_mol": 0.29}
{"conformer": "3", "shape": "C1-C2-C4-C5 -162°; C2-C4-C5-O6 -63°; C4-C5-O6-H18 56°; C4-C5-C7-C8 89°; C7-C8-C9-F10 -140°; hydrogen bond O6-H···O3 2.05 Å", "delta_e_kcal_per_mol": 1.40}
{"conformer": "4", "shape": "C1-C2-C4-C5 171°; C2-C4-C5-O6 62°; C4-C5-O6-H18 -63°; C4-C5-C7-C8 91°; C7-C8-C9-F10 -33°; hydrogen bond O6-H···O3 2.07 Å", "delta_e_kcal_per_mol": 1.48}
{"conformer": "5", "shape": "C1-C2-C4-C5 -161°; C2-C4-C5-O6 -61°; C4-C5-O6-H18 57°; C4-C5-C7-C8 -142°; C7-C8-C9-F10 -150°; hydrogen bond O6-H···O3 2.00 Å", "delta_e_kcal_per_mol": 1.82}

**CC(=O)C[C@@H](O)/C=C/C1CC1**

{"conformer": "1", "shape": "C1-C2-C4-C5 173°; C2-C4-C5-O6 61°; C4-C5-O6-H18 -63°; C4-C5-C7-C8 -121°; C7-C8-C9-C10 145°; hydrogen bond O6-H···O3 2.08 Å", "delta_e_kcal_per_mol": 0.00}
{"conformer": "2", "shape": "C1-C2-C4-C5 169°; C2-C4-C5-O6 62°; C4-C5-O6-H18 -61°; C4-C5-C7-C8 111°; C7-C8-C9-C10 -92°; hydrogen bond O6-H···O3 2.06 Å", "delta_e_kcal_per_mol": 1.48}
{"conformer": "3", "shape": "C1-C2-C4-C5 -106°; C2-C4-C5-O6 60°; C4-C5-O6-H18 178°; C4-C5-C7-C8 122°; C7-C8-C9-C10 -30°", "delta_e_kcal_per_mol": 3.13}
{"conformer": "4", "shape": "C1-C2-C4-C5 158°; C2-C4-C5-O6 166°; C4-C5-O6-H18 176°; C4-C5-C7-C8 114°; C7-C8-C9-C10 38°", "delta_e_kcal_per_mol": 3.63}
{"conformer": "5", "shape": "C1-C2-C4-C5 161°; C2-C4-C5-O6 167°; C4-C5-O6-H18 175°; C4-C5-C7-C8 114°; C7-C8-C9-C10 -38°", "delta_e_kcal_per_mol": 3.67}